## Geometry, computed (gas phase, Å, at the energy minimum)

33
C12H16O5
C -3.217 1.885 -0.017
O -2.448 0.853 -0.620
O -1.722 0.028 1.432
H -3.578 1.583 0.966
C 3.520 -2.377 0.715
C 2.084 -0.688 -0.976
C -0.310 1.509 0.370
C -2.599 -1.088 1.507
O 0.340 1.898 -1.926
H -0.105 4.069 -1.515
H -3.440 -0.973 0.823
H -4.060 2.053 -0.679
C 3.478 -0.731 -1.025
O 0.059 -1.575 0.082
H 3.992 -0.094 -1.731
H 1.591 -2.970 1.472
C -0.054 2.322 -0.870
H -2.966 -1.112 2.528
H -0.649 2.151 1.177
H -0.356 -0.396 -1.600
C -1.348 0.405 0.138
H 5.282 -1.590 -0.239
C 4.203 -1.568 -0.190
H -2.070 -2.015 1.291
C -0.812 -0.770 -0.687
O -0.308 3.632 -0.677
H 0.626 1.042 0.676
H 4.067 -3.036 1.375
C 2.136 -2.347 0.778
H -1.658 -1.397 -0.961
H -2.649 2.811 0.079
H 1.556 -0.011 -1.628
C 1.415 -1.504 -0.069

Structure: COC(COc1ccccc1)(CC(=O)O)OC

29
C10H13NO5
H -1.886 -0.760 -1.376
H -0.671 -1.281 0.765
C 3.190 -2.219 -0.392
C 3.836 -1.806 -1.547
H -1.857 0.993 -1.690
H 4.750 -2.287 -1.861
C 3.296 -0.761 -2.295
H 3.794 -0.426 -3.194
C -3.003 1.354 2.654
H 3.599 -3.025 0.200
N -0.998 2.136 0.712
C 1.482 -0.566 -0.733
O -1.864 0.576 2.278
O -1.594 2.827 -0.095
H 0.351 -0.102 1.637
H -3.894 1.014 2.134
H -3.111 1.209 3.723
H -3.406 0.125 -1.633
O 0.329 0.100 -0.423
H 1.696 0.676 -2.456
O -0.042 2.478 1.382
H -2.831 2.410 2.445
C -1.513 0.658 0.964
O -2.598 0.431 0.176
C -2.405 0.183 -1.219
C 2.125 -0.141 -1.894
C -0.308 -0.250 0.782
C 2.009 -1.605 0.026
H 1.524 -1.941 0.930

Structure: COC(COc1ccccc1)(OC)[N+](=O)[O-]

31
C8H18NO3P
O 1.254 -0.780 -1.576
H 1.756 1.258 -0.284
H 1.185 1.380 -2.803
H -1.259 1.466 3.172
H -2.141 -2.490 1.897
C -0.624 -1.948 0.518
H -0.379 2.086 -3.264
C 0.943 0.698 0.183
C -0.895 0.832 2.363
O -0.505 0.707 -1.806
C 1.244 2.590 2.152
C 0.239 -0.087 -0.913
H -1.752 0.315 1.936
H 1.394 -0.026 0.862
H -1.656 -3.780 0.805
H 1.928 3.177 1.540
C 0.816 -1.718 -2.545
N -0.798 -0.963 -0.406
H 0.814 3.252 2.903
H -0.197 0.099 2.769
H 0.088 -1.276 -3.226
C -1.877 -2.718 0.866
H -1.700 -0.830 -0.827
P -0.105 1.913 1.102
H 1.804 1.801 2.654
H -2.721 -2.483 0.222
H 0.383 -2.598 -2.068
C 0.229 1.747 -2.431
H 0.388 2.578 -1.744
H 1.701 -2.012 -3.099
O 0.444 -2.189 1.049

Structure: COC(CP(C)C)(NC(C)=O)OC

26
C6H14O4S2
C -0.603 -0.276 -3.006
C 0.303 -0.179 -0.367
H 0.294 -2.740 -0.951
O -1.768 2.708 1.338
H -1.510 0.795 3.363
H -2.167 -0.023 1.912
C 2.507 0.430 0.370
S 0.954 -0.357 -2.101
H 3.138 0.199 1.222
H -0.488 -0.359 2.447
H -1.345 1.153 -0.717
C -0.240 -2.474 -0.040
S -0.697 1.761 1.455
C -1.278 0.381 2.384
O -0.680 -1.118 -0.095
H 2.249 1.486 0.402
H -1.012 0.731 -3.015
H 0.406 -2.637 0.819
C -0.382 1.179 -0.213
H -1.322 -0.972 -2.581
H 0.221 1.979 -0.639
O 1.351 -0.393 0.520
O 0.555 2.177 2.021
H 3.034 0.193 -0.553
H -1.143 -3.069 0.051
H -0.376 -0.572 -4.027

Structure: COC(CS(C)(=O)=O)(OC)SC

32
C11H15FO4S
H -3.122 1.666 -1.614
H 1.983 0.304 0.925
C -1.573 0.413 -0.774
H 0.256 -3.262 -1.143
O -0.689 -1.719 0.593
C 0.191 2.427 1.541
C -0.396 -2.659 1.617
C 1.131 -0.239 1.332
H -1.203 -3.384 1.596
H -2.231 -0.124 -0.109
C -1.192 2.099 -2.419
F -1.667 3.068 -3.215
H 1.831 -2.960 -1.914
H 1.203 2.748 1.310
O -1.085 0.419 2.596
H 1.522 -0.992 2.016
C 0.367 -0.913 0.182
H 1.701 0.573 -1.623
S 0.256 0.887 2.404
C 0.164 1.819 -2.446
C -0.214 0.113 -0.774
H 0.813 2.375 -3.107
O 1.116 1.075 3.536
C 0.647 0.818 -1.614
O 1.392 -1.671 -0.433
H -0.378 -2.176 2.594
C 0.942 -2.495 -1.501
H 0.444 -1.906 -2.273
H -0.415 2.332 0.645
C -2.072 1.414 -1.602
H 0.551 -3.166 1.428
H -0.270 3.115 2.246

Structure: COC(CS(C)(=O)=O)(OC)c1ccc(F)cc1

29
C9H14O5S
C -0.717 -0.568 0.767
H 3.197 1.738 1.234
H -1.382 1.220 1.796
H 1.560 -0.345 -1.821
H -1.874 -0.577 3.823
O 2.137 -0.840 1.605
O -0.377 1.186 -0.675
O -0.650 -1.884 1.090
C -0.226 -0.212 -0.599
O 3.716 -0.564 -0.289
H -1.109 -2.982 2.779
O -0.944 -0.869 -1.613
C -1.110 -1.992 2.364
C -1.478 -0.781 2.845
C 1.211 -0.679 -0.846
H 1.231 -1.769 -0.832
S 2.469 -0.246 0.345
C -2.357 -0.720 -1.522
H 1.427 1.781 0.949
C -0.125 1.756 -1.951
H -2.760 -1.162 -2.427
C 2.393 1.505 0.539
H -2.640 0.332 -1.467
H -0.717 1.272 -2.726
H -2.749 -1.243 -0.650
H 0.931 1.697 -2.223
H -0.409 2.801 -1.870
H 2.574 1.986 -0.418
C -1.221 0.158 1.794

Structure: COC(CS(C)(=O)=O)(OC)c1ccco1